## Computed geometry (isolated molecules, Å, at the energy minimum)

25
C9H13NO2
H 1.33 0.26 1.28
H -1.06 -3.72 1.18
H -1.24 -2.10 1.85
H 0.32 -2.88 1.92
H 1.86 -1.09 -1.32
C -0.39 -2.86 -1.17
N 1.05 -0.50 -1.27
C -0.84 0.23 0.06
H -1.37 0.04 0.99
C -0.49 2.63 -0.92
H -0.98 2.54 -1.87
C -0.57 -2.76 1.30
H -1.51 0.06 -0.78
H -0.13 -2.43 -2.13
H -0.81 -3.86 -1.15
O 1.16 -0.67 1.12
C -0.21 -2.19 -0.04
H 0.29 4.74 -0.85
C 0.18 3.78 -0.39
C -0.40 1.65 0.02
H 1.35 0.46 -1.30
C 0.34 -0.77 -0.05
O 0.30 2.12 1.10
C 0.64 3.41 0.83
H 1.19 3.92 1.60

Structure: C=C(C)[C@](N)(O)Cc1ccco1